Calculated isomers of C7H10F3NO2 (isolated molecules, 298.15 K, ±0.01 eV)

| isomer | relative enthalpy (eV) |
| --- | --- |
| CN(C)[C@H]1C[C@H](C(F)(F)F)OC1=O | 0.000 |
| CN(C)[C@H]1C[C@@H](C(F)(F)F)OC1=O | 0.023 |